Enthalpies of isomers (calculated, isolated molecules, 298.15 K):

C6H12ClNO (±1.7 kJ/mol)

isomer: enthalpy above the lowest of these (kJ/mol)
CC/C(=N\CCCl)OC: 0
C/N=C(\CCCl)COC: 67

C14H20N4OS (±4 kJ/mol)

NC(=O)[C@H]1CC[C@H]2CCNC[C@@H]2[C@@H]1/C=N/c1cncs1: 0
CSc1nc(Oc2cc(CN)ccc2C)n(C(C)C)n1: 45
CCOc1ccc2c(N(C)C)cnc(SCCN)c2n1: 46
Nc1scnc1/C=N/[C@H]1C[C@@H]2CCO[C@@]23CCC[C@H]3N1: 52
CN(C)c1ccc(NC(=O)[C@]23CN[C@H]2CSCN3)cc1: 120
C[C@H]1C[C@H](/C=C(/N)CCC#N)S[C@@H]1[C@H](C)c1cnon1: 243

C12H19N3O2 (±1.1 kJ/mol)

ONc1ncoc1NC[C@H]1CCC[C@H]2CC[C@H]21: 0
ONc1ncoc1NC[C@H]1CCC[C@@H]2CC[C@@H]21: 4
ONc1ncoc1NC[C@H]1CCC[C@H]2CC[C@@H]21: 20
ONc1ncoc1NC[C@H]1CCC[C@@H]2CC[C@H]21: 28

C12H16N4O3 (±1.2 kJ/mol)

O=C(N[C@H]1COc2nocc21)[C@H]1N[C@@H]2NCCC[C@@H]21: 0
O=C(N[C@H]1COc2nocc21)[C@H]1N[C@H]2NCCC[C@H]21: 5
O=C(N[C@H]1COc2nocc21)[C@H]1N[C@H]2NCCC[C@@H]21: 40
O=C(N[C@H]1COc2nocc21)[C@H]1N[C@@H]2NCCC[C@H]21: 51

C5H6N2OS (±1.7 kJ/mol)

NC(=O)c1cscc1N: 0
CC(=O)Nc1cncs1: 40
CC(=O)c1cc(S)n[nH]1: 99
CC(=O)c1cc(S)[nH]n1: 102
CSc1cc(C=O)[nH]n1: 134
CSc1cc(C=O)n[nH]1: 139
C[S@](=O)c1ccncn1: 158
C[S@](=O)c1ncccn1: 176

C7H9FOS (±0.8 kJ/mol)

C[S@](=O)/C=C/C=C/C=C\F: 0
C[S@](=O)/C=C/C=C/C=C/F: 1
C[S@](=O)/C=C/C=C\C=C/F: 4
C[S@](=O)\C=C/C=C/C=C/F: 12